## Computed bond strengths of O=[N+]([O-])CC=NCO (gas phase, 298.15 K, ±1.9 kJ/mol)

bond	radicals formed	bond dissociation enthalpy (kJ/mol)
C-N	O=[N+][O-] + [CH2]C=NCO	203
C-H	O=[N+]([O-])CC=N[CH]O + [H]	325
C-N	[N]=CC[N+](=O)[O-] + [CH2]O	325
C-O	[CH2]N=CC[N+](=O)[O-] + [OH]	357
C-H	O=[N+]([O-])[CH]C=NCO + [H]	371
C-C	[CH2][N+](=O)[O-] + [CH]=NCO	375
C-H	O=[N+]([O-])C[C]=NCO + [H]	416
O-H	[O]CN=CC[N+](=O)[O-] + [H]	442